Geometry (calculated, gas phase, Å, at the energy minimum):

29
C8H15N3O3
H -1.492 0.661 -2.650
C -0.576 -0.634 -1.270
C -0.592 -0.666 0.270
N 0.580 -0.420 3.065
C -0.431 1.858 -1.417
H -0.966 -1.158 2.535
H 2.023 0.209 -0.654
N -0.947 0.667 -1.807
H 2.425 -0.295 1.990
O 0.363 1.973 -0.494
O -2.310 -2.354 0.109
H 0.706 -2.066 -1.886
C -0.952 3.061 -2.165
H -0.861 0.311 0.672
H 0.905 -2.061 0.993
H -0.150 3.788 -2.253
O -1.661 -1.739 2.134
N 0.749 -1.071 -1.706
H 2.526 -1.487 -0.654
C 1.353 -0.142 1.841
H -1.333 2.813 -3.154
H -1.324 -1.328 -1.644
C 0.858 -1.007 0.696
C -1.604 -1.667 0.804
H 0.618 0.368 3.697
C 1.669 -0.818 -0.594
H -1.756 3.509 -1.584
H 1.200 0.900 1.562
H 0.981 -1.206 3.561

Structure: CC(=O)N[C@H]1NC[C@@H](CN)[C@@H]1C(=O)O

40
C11H18N8O2S
S 2.507 -2.095 2.951
C 1.411 -0.805 2.316
H -0.759 -5.784 -0.238
C 0.982 -4.886 0.575
O 1.792 -5.140 -0.303
O 1.797 2.310 1.902
C 2.474 -3.180 1.509
H 0.237 3.832 0.948
H 2.864 -3.160 -0.439
H -0.048 -6.658 1.112
N 2.794 -2.470 0.299
H 0.384 -1.170 2.254
N -2.727 2.863 -2.327
C 1.862 -0.306 0.947
H -2.548 6.068 -1.674
H 2.871 0.095 1.035
H 2.157 -1.037 -1.043
H -2.235 0.878 -2.553
H 0.819 -1.805 -0.174
H -0.998 -5.194 1.423
C -3.196 5.219 -1.881
N 0.975 0.741 0.477
N -1.054 1.715 -1.097
H 0.276 0.571 -0.235
N 0.133 2.931 0.511
N 1.185 -3.879 1.467
H -3.991 5.251 -1.131
C -0.297 -5.666 0.738
H 0.579 -3.797 2.265
H 3.266 -3.912 1.668
H -4.285 4.503 -3.430
C 1.033 1.971 1.019
N -1.476 4.015 -0.680
H 1.452 0.006 3.041
C -0.823 2.866 -0.453
C 1.850 -1.431 -0.075
H -3.055 5.443 -3.893
N -3.784 5.350 -3.198
C -2.015 1.790 -2.013
C -2.409 3.958 -1.620

Structure: CC(=O)N[C@H]1NC[C@@H](NC(=O)Nc2ncnc(CN)n2)CS1

50
C14H27BN4O4
C 4.222 -2.655 3.428
C 5.521 -3.421 3.468
C -0.623 2.291 -1.515
H -1.669 -0.362 -0.014
H 5.989 -3.509 2.490
N 0.887 0.177 -0.037
H 2.723 -0.391 3.414
C 2.817 0.316 1.439
H 0.331 0.251 0.808
H -2.896 -0.655 -4.023
H -1.178 -0.335 -3.803
N 2.257 -0.486 2.522
O 2.122 -1.770 0.665
C -3.931 1.397 -2.580
H 6.198 -2.922 4.156
H -1.670 -2.071 -2.113
H 5.321 -4.417 3.858
H -2.053 1.880 -3.525
H 3.907 0.251 1.366
C -1.753 1.269 -1.444
C -2.153 -0.291 -3.312
H -4.444 0.465 -2.334
H -1.036 3.243 -1.855
C 2.363 -1.837 2.040
H -4.430 1.846 -3.437
O -3.656 2.593 1.607
C -3.919 2.301 -1.358
H -3.741 3.341 -1.655
H -0.149 2.430 -0.549
B -2.698 1.971 0.833
H -4.863 2.264 -0.811
H 1.637 -2.479 2.535
C 0.147 -0.516 -1.083
H 0.236 -1.602 -0.971
C -2.120 -1.084 -2.009
H 0.145 1.983 -2.227
N -2.825 1.773 -0.559
H -3.137 -1.227 -1.640
O -1.574 1.519 1.490
H -4.401 2.924 1.109
C 2.164 -0.365 0.245
H 4.117 -2.822 1.378
H 2.516 1.356 1.519
O 3.670 -2.258 4.444
N 3.699 -2.424 2.201
H 0.583 -0.256 -2.053
C -1.342 -0.183 -1.038
H -1.631 1.716 2.426
H 2.771 -0.351 -0.659
C -2.446 1.130 -2.838

Structure: CC(=O)N[C@H]1NC[C@H](NC[C@@H]2CC[C@H]3CCN(B(O)O)[C@]32C)O1

30
C6H12N8O3S
N -1.257 -2.379 1.433
N 0.122 1.778 1.141
H 0.671 2.620 1.127
C -0.342 -2.749 -0.348
H 0.487 3.043 3.318
H 1.812 2.036 -2.316
O -1.097 -0.765 -2.211
C -0.470 1.379 2.294
C 0.931 1.400 -2.258
S 0.244 -1.224 -2.410
H -0.843 0.405 -0.002
C -0.316 2.323 3.459
H 0.472 1.349 -3.243
H 1.272 -0.574 0.264
N 0.498 -2.578 -1.450
N -0.014 1.912 -1.252
H -0.950 1.883 -1.628
C 0.044 1.033 -0.088
N -1.344 -3.643 -0.243
H 2.360 -0.282 -2.025
H -1.544 -1.868 2.258
H 0.597 -3.393 -2.041
O -1.114 0.341 2.394
N -1.920 -3.389 0.911
H -0.135 1.740 4.357
C 1.365 0.033 -1.718
N -0.251 -1.952 0.701
H -1.253 2.861 3.590
O 0.718 -1.599 -3.703
N 1.258 0.258 -0.311

Structure: CC(=O)N[C@H]1NC[C@H](S(=O)(=O)Nc2nn[nH]n2)N1

30
C6H12N8O3S
O -0.057 -0.745 1.888
H -0.947 1.590 2.087
C -0.749 2.127 1.162
H 0.906 -1.686 -0.227
C -1.900 -1.408 -0.210
O 2.085 0.503 2.050
H -3.001 0.016 0.737
H -2.688 -3.359 0.047
H -0.072 0.156 -1.310
N 4.189 -1.064 -2.120
C 0.328 1.391 0.328
C -1.789 1.059 -0.618
C 2.664 -0.737 -0.684
N -1.965 2.140 0.325
H -3.470 -2.149 1.093
H 4.857 0.854 -1.988
H -1.994 3.002 -0.201
N 3.247 0.448 -0.781
N -0.366 1.024 -0.881
S 1.003 -0.005 1.279
H -2.327 1.259 -1.544
N -2.331 -0.148 0.006
N 1.596 -1.036 0.141
C -2.530 -2.469 0.649
H -0.449 3.140 1.408
H 1.213 1.989 0.117
N 3.215 -1.673 -1.492
O -1.028 -1.684 -1.033
H -1.827 -2.705 1.446
N 4.188 0.171 -1.677

Structure: CC(=O)N[C@H]1NC[C@@H](S(=O)(=O)Nc2nn[nH]n2)N1

28
C9H16N2O
H -0.105 -2.147 -1.607
C 0.021 -2.725 0.920
N 0.560 -0.172 -1.686
C 0.720 2.572 -0.479
C 0.511 4.060 -0.611
C -1.155 -0.732 1.517
H 0.692 0.417 1.226
O 1.818 2.096 -0.233
C -1.398 -2.172 1.062
C 0.803 -1.571 0.281
H -0.906 -0.724 2.579
H 1.019 4.552 0.214
H -2.018 -2.744 1.750
C 0.750 -1.559 -1.263
H -1.214 2.253 -1.001
H -1.898 -2.178 0.090
C 0.051 -0.277 0.688
H 1.644 -1.976 -1.723
C -0.344 0.358 -0.665
N -0.387 1.803 -0.655
H -0.539 4.346 -0.614
H 1.840 -1.547 0.612
H -1.355 0.027 -0.920
H 1.442 0.318 -1.562
H -2.022 -0.081 1.381
H 0.071 -3.639 0.326
H 0.975 4.395 -1.537
H 0.423 -2.952 1.909

Structure: CC(=O)N[C@H]1NC[C@@H]2CCC[C@@H]21